**Proton affinities (computed, gas phase, 298.15 K, ±0.6 kcal/mol)**

NC(=O)CC#CCC=O:

| ion formed | atom | proton affinity (kcal/mol) |
| --- | --- | --- |
| NC(=[OH+])CC#CCC=O | O | 217.0 |

COC(=O)c1cccc(-c2ccccc2)c1N:

| ion formed | atom | proton affinity (kcal/mol) |
| --- | --- | --- |
| COC(=O)c1cccc(-c2ccccc2)c1[NH3+] | N | 222.1 |